# Reaction enthalpies from bond strengths, calculated (gas phase, 298.15 K, bond dissociation enthalpies in kJ/mol, machine-learned potential, ±1.9 kJ/mol)

CC(N)CC#N + C (methane) -> CC(C)CC#N + N (ammonia): ΔH -19 kJ/mol
  broken: C-N in CC(N)CC#N 369, C-H in C (methane) 438
  formed: C-C in CC(C)CC#N 377, N-H in N (ammonia) 449

CC(N)CC(=O)O + O (water) -> OO (hydrogen peroxide) + CC(N)CC=O: ΔH 371 kJ/mol
  broken: O-C in CC(N)CC(=O)O 460, O-H in O (water) 496
  formed: O-O in OO (hydrogen peroxide) 210, C-H in CC(N)CC=O 375

CC(N)CCC#N + S (hydrogen sulfide) -> CC(N)CS + CC#N (acetonitrile): ΔH 12 kJ/mol
  broken: C-C in CC(N)CCC#N 355, S-H in S (hydrogen sulfide) 380
  formed: C-S in CC(N)CS 320, C-H in CC#N (acetonitrile) 403